## Calculated geometry and vibrations of CC(=O)Nc1ccnc2nncc(O[C@@]34CCCC[C@H]3CNC4)c12, C17H21N5O2 (isolated molecules, Å, at the energy minimum)

Harmonic vibrations (cm^-1): 19, 38, 41, 65, 77, 91, 98, 114, 141, 163, 177, 184, 206, 224, 261, 275, 286, 318, 334, 355, 374, 429, 446, 483, 490, 492, 513, 532, 540, 553, 581, 591, 609, 620, 663, 682, 685, 693, 722, 760, 800, 819, 831, 837, 854, 863, 877, 890, 893, 910, 935, 943, 953, 968, 992, 1001, 1011, 1033, 1046, 1060, 1081, 1094, 1101, 1103, 1120, 1134, 1140, 1144, 1161, 1185, 1191, 1200, 1222, 1253, 1266, 1268, 1289, 1305, 1308, 1322, 1330, 1336, 1348, 1365, 1371, 1379, 1380, 1390, 1399, 1404, 1411, 1417, 1450, 1453, 1477, 1490, 1493, 1494, 1496, 1506, 1510, 1516, 1526, 1568, 1577, 1610, 1657, 1771, 3009, 3022, 3023, 3038, 3038, 3044, 3048, 3052, 3083, 3089, 3093, 3096, 3112, 3126, 3127, 3167, 3173, 3250, 3269, 3583, 3584
Zero-point energy: 235.1 kcal/mol
Entropy at 298.15 K (vibrations below 60 cm^-1 counted as 60): 614.4 J/(mol K)
Rotational constants (GHz): 0.319, 0.228, 0.166

45
CC(=O)Nc1ccnc2nncc(O[C@@]34CCCC[C@H]3CNC4)c12
H -0.200 2.120 2.555
N 3.088 3.554 -1.036
H -2.333 -2.378 -0.949
H 1.989 -3.156 -1.161
O 0.014 0.225 0.586
C -1.137 -0.117 1.413
H -1.510 -0.496 3.488
H -0.376 -2.466 3.394
H -0.864 -3.437 1.437
H -3.315 -0.242 -1.855
H -1.116 -1.136 -1.207
H 1.705 -3.381 -2.895
H -2.513 -1.700 1.438
C 1.637 1.739 -0.269
C 2.208 3.032 -0.145
H -3.497 1.711 -0.305
C 1.503 -2.740 -2.044
O 2.843 -1.168 -3.244
C -2.671 1.005 -0.216
H 3.324 0.899 -3.092
C -1.985 -1.402 -0.604
H 0.101 0.165 3.195
H -3.990 -0.691 -0.300
C -0.654 -0.512 2.807
H 4.113 3.216 -2.760
N 1.640 -0.401 -1.450
H -1.841 1.418 -0.794
H 0.431 -2.702 -1.855
H -1.995 1.885 1.638
C -3.077 -0.348 -0.797
N 1.925 3.881 0.887
C -2.256 0.903 1.254
C 0.674 1.402 0.719
C 2.083 0.916 -1.359
C 0.475 2.308 1.739
H 0.997 -0.685 -0.729
C -0.514 -2.410 1.339
N -0.085 -1.865 2.639
H 0.328 -2.415 0.643
C -1.608 -1.466 0.865
H -3.098 0.542 1.851
C 2.070 -1.371 -2.332
N 1.098 3.506 1.810
C 2.968 1.471 -2.255
C 3.420 2.788 -2.045